Calculated positions (Å), relaxed molecules. Atoms in the order of the SMILES, hydrogens last

Positions:
C1 -3.178 1.550 1.586
N2 -2.119 1.817 0.633
C3 -1.645 0.861 -0.071
C4 -0.635 1.228 -1.134
C5 0.736 0.674 -0.829
C6 1.268 0.803 0.456
C7 2.526 0.304 0.759
C8 3.248 -0.325 -0.244
N9 4.577 -0.865 0.068
O10 5.192 -1.413 -0.834
O11 4.988 -0.734 1.212
C12 2.755 -0.465 -1.531
C13 1.492 0.038 -1.813
N14 -1.982 -0.495 0.078
C15 -1.728 -1.407 -1.021
C16 -1.706 -1.114 1.366
H17 -3.847 2.408 1.591
H18 -3.746 0.647 1.352
H19 -2.776 1.455 2.596
H20 -0.602 2.316 -1.165
H21 -0.956 0.881 -2.115
H22 0.688 1.301 1.221
H23 2.952 0.393 1.746
H24 3.350 -0.962 -2.281
H25 1.088 -0.069 -2.810
H26 -2.080 -0.985 -1.959
H27 -0.671 -1.676 -1.120
H28 -2.293 -2.320 -0.839
H29 -2.414 -1.921 1.548
H30 -0.692 -1.531 1.390
H31 -1.793 -0.391 2.167

Bonds of each atom but hydrogen, with their lengths:
C1: N2 1.449, H17 1.088, H18 1.092, H19 1.091
N2: C1 1.449, C3 1.278
C3: N2 1.278, C4 1.512, N14 1.405
C4: C3 1.512, C5 1.510, H20 1.089, H21 1.089
C5: C4 1.510, C6 1.397, C13 1.394
C6: C5 1.397, C7 1.387, H22 1.081
C7: C6 1.387, C8 1.387, H23 1.079
C8: C7 1.387, N9 1.468, C12 1.385
N9: C8 1.468, O10 1.222, O11 1.223
O10: N9 1.222
O11: N9 1.223
C12: C8 1.385, C13 1.388, H24 1.079
C13: C5 1.394, C12 1.388, H25 1.081
N14: C3 1.405, C15 1.451, C16 1.455
C15: N14 1.451, H26 1.087, H27 1.095, H28 1.089
C16: N14 1.455, H29 1.089, H30 1.097, H31 1.083

Double bonds: N2=C3, N9=O10
Aromatic bonds: C5:C6, C5:C13, C6:C7, C7:C8, C8:C12, C12:C13

SMILES: C/N=C(/Cc1ccc([N+](=O)[O-])cc1)N(C)C


Positions:
C1 -1.788 -2.727 -1.745
C2 -1.069 -1.624 -1.021
C3 -0.760 -0.474 -1.645
C4 -0.015 0.681 -1.122
C5 -0.350 1.959 -1.571
C6 0.325 3.084 -1.110
C7 1.372 2.967 -0.200
C8 2.112 4.172 0.305
C9 1.728 1.685 0.228
C10 1.051 0.561 -0.223
C11 -0.777 -1.886 0.408
C12 -1.228 -1.029 1.412
C13 -0.962 -1.336 2.739
N14 -0.283 -2.418 3.133
C15 0.140 -3.239 2.169
C16 -0.086 -3.027 0.814
H17 -2.023 -2.437 -2.766
H18 -1.178 -3.632 -1.778
H19 -2.713 -2.989 -1.228
H20 -1.104 -0.369 -2.669
H21 -1.156 2.074 -2.285
H22 0.038 4.065 -1.466
H23 1.700 5.088 -0.113
H24 2.052 4.239 1.392
H25 3.168 4.122 0.038
H26 2.551 1.566 0.920
H27 1.362 -0.418 0.115
H28 -1.774 -0.131 1.158
H29 -1.308 -0.681 3.527
H30 0.688 -4.114 2.496
H31 0.290 -3.736 0.090

Bonds of each atom but hydrogen, with their lengths:
C1: C2 1.503, H17 1.087, H18 1.092, H19 1.092
C2: C1 1.503, C3 1.344, C11 1.482
C3: C2 1.344, C4 1.471, H20 1.085
C4: C3 1.471, C5 1.395, C10 1.400
C5: C4 1.395, C6 1.391, H21 1.083
C6: C5 1.391, C7 1.392, H22 1.082
C7: C6 1.392, C8 1.502, C9 1.398
C8: C7 1.502, H23 1.088, H24 1.091, H25 1.090
C9: C7 1.398, C10 1.387, H26 1.082
C10: C4 1.400, C9 1.387, H27 1.081
C11: C2 1.482, C12 1.395, C16 1.394
C12: C11 1.395, C13 1.388, H28 1.081
C13: C12 1.388, N14 1.337, H29 1.082
N14: C13 1.337, C15 1.335
C15: N14 1.335, C16 1.390, H30 1.083
C16: C11 1.394, C15 1.390, H31 1.081

Double bond: C2=C3
Aromatic bonds: C4:C5, C4:C10, C5:C6, C6:C7, C7:C9, C9:C10, C11:C12, C11:C16, C12:C13, C13:N14, N14:C15, C15:C16

SMILES: C/C(=C/c1ccc(C)cc1)c1ccncc1


Positions:
C1 0.100 3.133 -3.029
S2 0.058 1.410 -3.529
O3 -1.365 1.050 -3.710
C4 0.527 0.659 -1.899
C5 1.859 1.105 -1.527
N6 2.900 1.527 -1.246
C7 -0.527 0.924 -0.818
C8 -0.400 -0.059 0.313
C9 -1.100 -1.265 0.273
C10 -0.962 -2.197 1.292
C11 -0.114 -1.926 2.361
C12 -0.006 -2.908 3.489
F13 -0.941 -2.686 4.424
F14 1.179 -2.838 4.102
F15 -0.168 -4.167 3.071
C16 0.591 -0.729 2.413
C17 0.447 0.199 1.390
H18 1.093 3.387 -2.660
H19 -0.668 3.306 -2.278
H20 -0.124 3.706 -3.924
H21 0.557 -0.407 -2.134
H22 -1.502 0.834 -1.299
H23 -0.418 1.942 -0.445
H24 -1.760 -1.472 -0.559
H25 -1.506 -3.129 1.257
H26 1.250 -0.527 3.244
H27 1.001 1.127 1.427

Bonds of each atom but hydrogen, with their lengths:
C1: S2 1.795, H18 1.089, H19 1.088, H20 1.086
S2: C1 1.795, O3 1.479, C4 1.855
O3: S2 1.479
C4: S2 1.855, C5 1.453, C7 1.533, H21 1.092
C5: C4 1.453, N6 1.158
N6: C5 1.158
C7: C4 1.533, C8 1.504, H22 1.091, H23 1.090
C8: C7 1.504, C9 1.395, C17 1.394
C9: C8 1.395, C10 1.388, H24 1.082
C10: C9 1.388, C11 1.391, H25 1.080
C11: C10 1.391, C12 1.499, C16 1.390
C12: C11 1.499, F13 1.341, F14 1.336, F15 1.336
F13: C12 1.341
F14: C12 1.336
F15: C12 1.336
C16: C11 1.390, C17 1.389, H26 1.080
C17: C8 1.394, C16 1.389, H27 1.081

Double bond: S2=O3
Triple bond: C5#N6
Aromatic bonds: C8:C9, C8:C17, C9:C10, C10:C11, C11:C16, C16:C17

SMILES: C[S@](=O)[C@@H](C#N)Cc1ccc(C(F)(F)F)cc1


Positions:
C1 -2.913 -1.338 -2.001
C2 -2.653 -0.282 -0.929
C3 -3.136 1.074 -1.441
C4 -3.430 -0.636 0.338
C5 -1.151 -0.160 -0.630
C6 -0.498 -1.412 -0.057
C7 0.985 -1.215 0.148
Cl8 1.716 -2.780 0.703
O9 1.171 -0.219 1.092
C10 2.387 0.417 1.158
C11 2.403 1.575 1.932
C12 3.577 2.302 2.056
C13 4.738 1.878 1.415
C14 4.713 0.717 0.656
C15 3.540 -0.027 0.522
H16 -2.636 -2.336 -1.663
H17 -3.973 -1.360 -2.259
H18 -2.351 -1.116 -2.910
H19 -2.978 1.850 -0.691
H20 -2.597 1.363 -2.346
H21 -4.200 1.042 -1.677
H22 -3.222 0.080 1.134
H23 -3.178 -1.632 0.701
H24 -4.502 -0.617 0.140
H25 -1.002 0.666 0.069
H26 -0.640 0.117 -1.558
H27 -0.929 -1.676 0.909
H28 -0.627 -2.265 -0.722
H29 1.505 -0.974 -0.780
H30 1.490 1.889 2.415
H31 3.582 3.204 2.650
H32 5.652 2.446 1.510
H33 5.610 0.373 0.163
H34 3.550 -0.944 -0.046

Bonds of each atom but hydrogen, with their lengths:
C1: C2 1.527, H16 1.089, H17 1.091, H18 1.092
C2: C1 1.527, C3 1.528, C4 1.528, C5 1.536
C3: C2 1.528, H19 1.091, H20 1.092, H21 1.090
C4: C2 1.528, H22 1.091, H23 1.090, H24 1.090
C5: C2 1.536, C6 1.524, H25 1.092, H26 1.095
C6: C5 1.524, C7 1.510, H27 1.090, H28 1.089
C7: C6 1.510, Cl8 1.814, O9 1.385, H29 1.091
Cl8: C7 1.814
O9: C7 1.385, C10 1.374
C10: O9 1.374, C11 1.393, C15 1.390
C11: C10 1.393, C12 1.386, H30 1.080
C12: C11 1.386, C13 1.392, H31 1.080
C13: C12 1.392, C14 1.387, H32 1.080
C14: C13 1.387, C15 1.396, H33 1.080
C15: C10 1.390, C14 1.396, H34 1.079

Aromatic bonds: C10:C11, C10:C15, C11:C12, C12:C13, C13:C14, C14:C15

SMILES: CC(C)(C)CC[C@H](Cl)Oc1ccccc1


Positions:
C1 2.712 1.882 -0.491
C2 1.802 1.184 0.186
C3 0.779 0.316 -0.480
S4 -0.863 1.039 -0.148
C5 -1.867 -0.205 -0.866
C6 -2.964 -0.710 -0.286
S7 -3.624 -0.334 1.284
C8 0.903 -1.133 -0.004
N9 0.429 -1.394 1.242
O10 1.465 -1.956 -0.697
H11 2.750 1.857 -1.571
H12 3.443 2.488 0.023
H13 1.779 1.214 1.269
H14 0.944 0.298 -1.555
H15 -1.583 -0.548 -1.853
H16 -3.549 -1.447 -0.819
H17 -2.708 0.586 1.615
H18 -0.265 -0.781 1.634
H19 0.414 -2.359 1.520

Bonds of each atom but hydrogen, with their lengths:
C1: C2 1.332, H11 1.081, H12 1.080
C2: C1 1.332, C3 1.498, H13 1.084
C3: C2 1.498, S4 1.825, C8 1.530, H14 1.088
S4: C3 1.825, C5 1.752
C5: S4 1.752, C6 1.340, H15 1.083
C6: C5 1.340, S7 1.744, H16 1.081
S7: C6 1.744, H17 1.340
C8: C3 1.530, N9 1.358, O10 1.214
N9: C8 1.358, H18 1.006, H19 1.004
O10: C8 1.214

Double bonds: C1=C2, C5=C6, C8=O10

SMILES: C=C[C@H](S/C=C\S)C(N)=O


Positions:
C1 2.221 -0.372 -1.202
O2 0.824 -0.504 -1.085
C3 0.254 0.603 -0.422
C4 -1.236 0.354 -0.284
C5 -1.516 -0.835 0.580
N6 -1.589 -0.836 1.854
O7 -1.371 0.455 2.375
H8 2.589 -1.247 -1.730
H9 2.696 -0.316 -0.219
H10 2.485 0.526 -1.770
H11 0.708 0.727 0.567
H12 0.434 1.518 -0.999
H13 -1.656 0.190 -1.275
H14 -1.699 1.237 0.154
H15 -1.656 -1.810 0.138
H16 -1.489 0.310 3.316

Bonds of each atom but hydrogen, with their lengths:
C1: O2 1.408, H8 1.086, H9 1.093, H10 1.095
O2: C1 1.408, C3 1.411
C3: O2 1.411, C4 1.517, H11 1.095, H12 1.097
C4: C3 1.517, C5 1.496, H13 1.089, H14 1.089
C5: C4 1.496, N6 1.276, H15 1.080
N6: C5 1.276, O7 1.409
O7: N6 1.409, H16 0.959

Double bond: C5=N6

SMILES: COCC/C=N\O